# Bond dissociation enthalpies (computed, isolated molecules, 298.15 K, from a machine-learned potential, ±0.02 eV)

## OB(O)C1CCCc2ccncc21

bond: radicals formed | bond dissociation enthalpy (eV)
B-O: [OH] (hydroxyl radical) + O[B]C1CCCc2ccncc21 | 6.530
C-B: O[B]O + [CH]1CCCc2ccncc21 | 3.855
O-H: [O]B(O)C1CCCc2ccncc21 + [H] (hydrogen atom) | 5.020
C-H: OB(O)[C]1CCCc2ccncc21 + [H] (hydrogen atom) | 3.774
C-H: OB(O)C1[CH]CCc2ccncc21 + [H] (hydrogen atom) | 4.253
C-H: OB(O)C1C[CH]Cc2ccncc21 + [H] (hydrogen atom) | 4.275
C-H: OB(O)C1CC[CH]c2ccncc21 + [H] (hydrogen atom) | 3.730
C-H: OB(O)C1CCCc2[c]cncc21 + [H] (hydrogen atom) | 4.888
C-H: OB(O)C1CCCc2c[c]ncc21 + [H] (hydrogen atom) | 4.669
C-H: OB(O)C1CCCc2ccn[c]c21 + [H] (hydrogen atom) | 4.579

## OB(O)C1CCNCC1

B-O: [OH] (hydroxyl radical) + O[B]C1CCNCC1 | 6.446
C-B: O[B]O + [CH]1CCNCC1 | 4.338
O-H: [O]B(O)C1CCNCC1 + [H] (hydrogen atom) | 4.914
C-H: OB(O)[C]1CCNCC1 + [H] (hydrogen atom) | 3.930
C-H: OB(O)C1[CH]CNCC1 + [H] (hydrogen atom) | 4.313
C-H: OB(O)C1C[CH]NCC1 + [H] (hydrogen atom) | 3.977
N-H: OB(O)C1CC[N]CC1 + [H] (hydrogen atom) | 4.128

## OB(O)C1CCOC(C(O)C2CCCC2)CC1

B-O: [OH] (hydroxyl radical) + O[B]C1CCOC(C(O)C2CCCC2)CC1 | 6.438
C-B: O[B]O + OC(C1CCCC1)C1CC[CH]CCO1 | 4.124
C-C: OB(O)C1CC[CH]OCC1 + O[CH]C1CCCC1 | 3.538
C-O: OB(O)C1CCOC([CH]C2CCCC2)CC1 + [OH] (hydroxyl radical) | 4.113
C-C: O[CH]C1CCC(B(O)O)CCO1 + [CH]1CCCC1 | 3.624
O-H: [O]B(O)C1CCOC(C(O)C2CCCC2)CC1 + [H] (hydrogen atom) | 4.893
C-H: OB(O)[C]1CCOC(C(O)C2CCCC2)CC1 + [H] (hydrogen atom) | 3.872
C-H: OB(O)C1[CH]COC(C(O)C2CCCC2)CC1 + [H] (hydrogen atom) | 4.136
C-H: OB(O)C1C[CH]OC(C(O)C2CCCC2)CC1 + [H] (hydrogen atom) | 4.208
C-H: OB(O)C1CCO[C](C(O)C2CCCC2)CC1 + [H] (hydrogen atom) | 3.995
C-H: OB(O)C1CCOC([C](O)C2CCCC2)CC1 + [H] (hydrogen atom) | 4.101
O-H: [O]C(C1CCCC1)C1CCC(B(O)O)CCO1 + [H] (hydrogen atom) | 4.515
C-H: OB(O)C1CCOC(C(O)[C]2CCCC2)CC1 + [H] (hydrogen atom) | 4.151
C-H: OB(O)C1CCOC(C(O)C2[CH]CCC2)CC1 + [H] (hydrogen atom) | 4.234
C-H: OB(O)C1CCOC(C(O)C2C[CH]CC2)CC1 + [H] (hydrogen atom) | 4.194
C-H: OB(O)C1C[CH]C(C(O)C2CCCC2)OCC1 + [H] (hydrogen atom) | 4.218
C-H: OB(O)C1[CH]CC(C(O)C2CCCC2)OCC1 + [H] (hydrogen atom) | 4.177

## OB(O)C1CCOC1

B-O: [OH] (hydroxyl radical) + O[B]C1CCOC1 | 6.559
C-B: O[B]O + [CH]1CCOC1 | 4.400
O-H: [O]B(O)C1CCOC1 + [H] (hydrogen atom) | 5.072
C-H: OB(O)[C]1CCOC1 + [H] (hydrogen atom) | 3.979
C-H: OB(O)C1[CH]COC1 + [H] (hydrogen atom) | 4.192
C-H: OB(O)C1C[CH]OC1 + [H] (hydrogen atom) | 4.085
C-H: OB(O)C1[CH]OCC1 + [H] (hydrogen atom) | 4.054

## OB(O)C1CSCO1

B-O: [OH] (hydroxyl radical) + O[B]C1CSCO1 | 6.484
C-B: O[B]O + [CH]1CSCO1 | 4.168
O-H: [O]B(O)C1CSCO1 + [H] (hydrogen atom) | 5.014
C-H: OB(O)[C]1CSCO1 + [H] (hydrogen atom) | 3.697
C-H: OB(O)C1[CH]SCO1 + [H] (hydrogen atom) | 3.979
C-H: OB(O)C1CS[CH]O1 + [H] (hydrogen atom) | 3.965

## OB(O)C1OCCCO1

B-O: [OH] (hydroxyl radical) + O[B]C1OCCCO1 | 6.646
C-B: O[B]O + [CH]1OCCCO1 | 4.239
O-H: [O]B(O)C1OCCCO1 + [H] (hydrogen atom) | 5.143
C-H: OB(O)[C]1OCCCO1 + [H] (hydrogen atom) | 3.771
C-H: OB(O)C1O[CH]CCO1 + [H] (hydrogen atom) | 4.190
C-H: OB(O)C1OC[CH]CO1 + [H] (hydrogen atom) | 4.409

## OB(O)CC(O)(Cc1cnsn1)Oc1ccc2cccc(O)c2c1

B-O: [OH] (hydroxyl radical) + O[B]CC(O)(Cc1cnsn1)Oc1ccc2cccc(O)c2c1 | 6.494
C-B: O[B]O + [CH2]C(O)(Cc1cnsn1)Oc1ccc2cccc(O)c2c1 | 4.622
C-C: [CH2]B(O)O + O[C](Cc1cnsn1)Oc1ccc2cccc(O)c2c1 | 3.723
C-O: OB(O)C[C](Cc1cnsn1)Oc1ccc2cccc(O)c2c1 + [OH] (hydroxyl radical) | 4.309
C-C: OB(O)C[C](O)Oc1ccc2cccc(O)c2c1 + [CH2]c1cnsn1 | 3.444
C-C: [CH2]C(O)(CB(O)O)Oc1ccc2cccc(O)c2c1 + [c]1cnsn1 | 4.672
C-O: OB(O)C[C](O)Cc1cnsn1 + [O]c1ccc2cccc(O)c2c1 | 2.954
C-O: [O]C(O)(CB(O)O)Cc1cnsn1 + Oc1cccc2cc[c]cc12 | 4.333
C-O: OB(O)CC(O)(Cc1cnsn1)Oc1ccc2ccc[c]c2c1 + [OH] (hydroxyl radical) | 4.862
O-H: [O]B(O)CC(O)(Cc1cnsn1)Oc1ccc2cccc(O)c2c1 + [H] (hydrogen atom) | 4.997
C-H: OB(O)[CH]C(O)(Cc1cnsn1)Oc1ccc2cccc(O)c2c1 + [H] (hydrogen atom) | 4.196
O-H: [O]C(CB(O)O)(Cc1cnsn1)Oc1ccc2cccc(O)c2c1 + [H] (hydrogen atom) | 4.600
C-H: OB(O)CC(O)([CH]c1cnsn1)Oc1ccc2cccc(O)c2c1 + [H] (hydrogen atom) | 3.944
C-H: OB(O)CC(O)(Cc1[c]nsn1)Oc1ccc2cccc(O)c2c1 + [H] (hydrogen atom) | 4.921
C-H: OB(O)CC(O)(Cc1cnsn1)Oc1[c]cc2cccc(O)c2c1 + [H] (hydrogen atom) | 4.973
C-H: OB(O)CC(O)(Cc1cnsn1)Oc1c[c]c2cccc(O)c2c1 + [H] (hydrogen atom) | 4.922
C-H: OB(O)CC(O)(Cc1cnsn1)Oc1ccc2[c]ccc(O)c2c1 + [H] (hydrogen atom) | 4.948
C-H: OB(O)CC(O)(Cc1cnsn1)Oc1ccc2c[c]cc(O)c2c1 + [H] (hydrogen atom) | 4.901
C-H: OB(O)CC(O)(Cc1cnsn1)Oc1ccc2cc[c]c(O)c2c1 + [H] (hydrogen atom) | 4.927
O-H: [O]c1cccc2ccc(OC(O)(CB(O)O)Cc3cnsn3)cc12 + [H] (hydrogen atom) | 3.533
C-H: OB(O)CC(O)(Cc1cnsn1)Oc1[c]c2c(O)cccc2cc1 + [H] (hydrogen atom) | 4.966